Relaxed molecules: computed positions (Å); atoms in no particular order

31
C15H13FOS
H 0.339 -1.837 2.005
C -0.988 -2.274 -0.610
H -2.365 -3.503 -1.627
H -3.145 2.056 -1.732
F 4.676 -2.946 2.173
H 4.645 -2.430 -0.355
C -1.061 3.437 0.670
C -1.232 4.827 0.952
H -1.242 -2.490 -2.690
H -1.323 -2.571 0.377
H -2.690 6.213 -0.019
C -2.219 5.260 0.129
H 2.360 -2.588 3.245
H -0.366 2.763 1.136
O -2.676 4.246 -0.646
S -0.386 0.331 0.061
H 2.628 -1.682 -1.607
C -1.718 0.737 -0.985
C 3.695 -2.300 0.142
C 1.344 -1.720 0.109
C 2.397 -2.389 2.184
H -0.696 5.419 1.670
C 2.561 -1.883 -0.547
C 1.274 -1.975 1.479
C 0.124 -1.277 -0.660
C -1.565 -2.781 -1.699
C -1.959 3.127 -0.314
C 3.588 -2.545 1.497
H -2.097 -0.078 -1.587
C -2.309 1.943 -1.053
H 0.404 -1.093 -1.698

SMILES: C=C[C@@H](S/C=C\c1ccco1)c1ccc(F)cc1

---

17
C4H9BO3
H 2.131 -1.538 -1.422
H 0.214 0.080 -2.055
H -0.414 0.539 1.771
H -3.721 0.135 1.650
O -3.392 0.153 0.749
H 3.039 -0.974 -0.009
H -2.020 0.598 -1.527
B -2.034 0.286 0.724
C -1.370 0.335 -0.699
O 1.193 0.645 0.965
C -0.099 0.039 -1.015
H 2.628 0.152 -1.313
H 0.637 -1.229 0.542
O -1.360 0.369 1.898
C 0.976 -0.368 -0.035
C 2.275 -0.705 -0.735
H 1.317 1.483 0.510

SMILES: C[C@@H](O)/C=C\B(O)O